Enthalpies of homolysis (calculated, isolated molecules, 298.15 K, some bonds left out, ±2 kJ/mol)

OCN1CCC(Cl)CC1:

bond: radicals formed | enthalpy of homolysis (kJ/mol)
- C-O: hydroxyl radical ([OH]) + [CH2]N1CCC(Cl)CC1 | 378.6
- C-N: [CH2]O + ClC1CC[N]CC1 | 345.7
- C-Cl: OCN1CC[CH]CC1 + chlorine atom ([Cl]) | 359.7
- O-H: [O]CN1CCC(Cl)CC1 + hydrogen atom ([H]) | 438.8
- C-H: O[CH]N1CCC(Cl)CC1 + hydrogen atom ([H]) | 394.0
- C-H: OCN1[CH]CC(Cl)CC1 + hydrogen atom ([H]) | 390.3
- C-H: OCN1C[CH]C(Cl)CC1 + hydrogen atom ([H]) | 416.1
- C-H: OCN1CC[C](Cl)CC1 + hydrogen atom ([H]) | 404.6

OCN1CCC(O)CC1:

- C-O: hydroxyl radical ([OH]) + [CH2]N1CCC(O)CC1 | 378.1
- C-N: [CH2]O + OC1CC[N]CC1 | 344.9
- C-O: OCN1CC[CH]CC1 + hydroxyl radical ([OH]) | 401.0
- O-H: [O]CN1CCC(O)CC1 + hydrogen atom ([H]) | 438.7
- C-H: O[CH]N1CCC(O)CC1 + hydrogen atom ([H]) | 392.8
- C-H: OCN1[CH]CC(O)CC1 + hydrogen atom ([H]) | 386.2
- C-H: OCN1C[CH]C(O)CC1 + hydrogen atom ([H]) | 426.3
- C-H: OCN1CC[C](O)CC1 + hydrogen atom ([H]) | 394.4
- O-H: [O]C1CCN(CO)CC1 + hydrogen atom ([H]) | 442.9

OCN1CCC(c2ccccc2)CC1:

- C-O: hydroxyl radical ([OH]) + [CH2]N1CCC(c2ccccc2)CC1 | 377.9
- C-N: [CH2]O + c1ccc(C2CC[N]CC2)cc1 | 345.8
- C-C: OCN1CC[CH]CC1 + phenyl radical ([c]1ccccc1) | 427.6
- O-H: [O]CN1CCC(c2ccccc2)CC1 + hydrogen atom ([H]) | 438.2
- C-H: O[CH]N1CCC(c2ccccc2)CC1 + hydrogen atom ([H]) | 402.6
- C-H: OCN1[CH]CC(c2ccccc2)CC1 + hydrogen atom ([H]) | 383.1
- C-H: OCN1C[CH]C(c2ccccc2)CC1 + hydrogen atom ([H]) | 420.2
- C-H: OCN1CC[C](c2ccccc2)CC1 + hydrogen atom ([H]) | 370.9
- C-H: OCN1CCC(c2[c]cccc2)CC1 + hydrogen atom ([H]) | 468.7
- C-H: OCN1CCC(c2c[c]ccc2)CC1 + hydrogen atom ([H]) | 470.2
- C-H: OCN1CCC(c2cc[c]cc2)CC1 + hydrogen atom ([H]) | 472.2

OCN1CCCCC1:

- C-O: hydroxyl radical ([OH]) + [CH2]N1CCCCC1 | 377.5
- C-N: [CH2]O + C1CC[N]CC1 | 344.6
- O-H: [O]CN1CCCCC1 + hydrogen atom ([H]) | 438.3
- C-H: O[CH]N1CCCCC1 + hydrogen atom ([H]) | 398.5
- C-H: OCN1[CH]CCCC1 + hydrogen atom ([H]) | 386.2
- C-H: OCN1C[CH]CCC1 + hydrogen atom ([H]) | 419.4
- C-H: OCN1CC[CH]CC1 + hydrogen atom ([H]) | 415.1

ON1CCC(Br)CC1:

- N-O: hydroxyl radical ([OH]) + BrC1CC[N]CC1 | 264.5
- C-Br: ON1CC[CH]CC1 + bromine atom ([Br]) | 299.4
- O-H: [O]N1CCC(Br)CC1 + hydrogen atom ([H]) | 312.2
- C-H: ON1[CH]CC(Br)CC1 + hydrogen atom ([H]) | 397.4
- C-H: ON1CC[C](Br)CC1 + hydrogen atom ([H]) | 408.0

ON1CCC(C2CC2)CC1:

- N-O: hydroxyl radical ([OH]) + C1CC(C2CC2)CC[N]1 | 266.0
- C-C: ON1CC[CH]CC1 + [CH]1CC1 | 412.7
- O-H: [O]N1CCC(C2CC2)CC1 + hydrogen atom ([H]) | 312.5
- C-H: ON1[CH]CC(C2CC2)CC1 + hydrogen atom ([H]) | 398.2
- C-H: ON1C[CH]C(C2CC2)CC1 + hydrogen atom ([H]) | 420.1
- C-H: ON1CC[C](C2CC2)CC1 + hydrogen atom ([H]) | 403.9
- C-H: ON1CCC([C]2CC2)CC1 + hydrogen atom ([H]) | 446.1
- C-H: ON1CCC(C2[CH]C2)CC1 + hydrogen atom ([H]) | 455.3

ON1CCC(F)CC1:

- N-O: hydroxyl radical ([OH]) + FC1CC[N]CC1 | 262.5
- C-F: ON1CC[CH]CC1 + fluorine atom ([F]) | 479.8
- O-H: [O]N1CCC(F)CC1 + hydrogen atom ([H]) | 310.7
- C-H: ON1[CH]CC(F)CC1 + hydrogen atom ([H]) | 397.2
- C-H: ON1C[CH]C(F)CC1 + hydrogen atom ([H]) | 421.7
- C-H: ON1CC[C](F)CC1 + hydrogen atom ([H]) | 411.4

ON1CCC(S)CC1:

- N-O: hydroxyl radical ([OH]) + SC1CC[N]CC1 | 266.2
- C-S: ON1CC[CH]CC1 + sulfanyl radical ([SH]) | 313.5
- O-H: [O]N1CCC(S)CC1 + hydrogen atom ([H]) | 315.1
- C-H: ON1[CH]CC(S)CC1 + hydrogen atom ([H]) | 398.1
- C-H: ON1C[CH]C(S)CC1 + hydrogen atom ([H]) | 417.3
- C-H: ON1CC[C](S)CC1 + hydrogen atom ([H]) | 391.4
- S-H: ON1CCC([S])CC1 + hydrogen atom ([H]) | 368.0